Enthalpies of homolysis (calculated, gas phase, 298.15 K, machine-learned potential, ±0.4 kcal/mol)

ONc1nnn[nH]1

bond	radicals formed	enthalpy of homolysis (kcal/mol)
N-O	[OH] + [NH]c1nnn[nH]1	51.6
O-H	[O]Nc1nnn[nH]1 + [H]	75.7
N-H	O[N]c1nnn[nH]1 + [H]	79.8
C-N	[NH]O + [c]1nnn[nH]1	93.9
N-H	ONC1=NN=N[N]1 + [H]	95.5

ONc1nnns1

bond	radicals formed	enthalpy of homolysis (kcal/mol)
N-O	[OH] + [NH]c1nnns1	54.3
O-H	[O]Nc1nnns1 + [H]	76.5
N-H	O[N]c1nnns1 + [H]	80.7
C-N	[NH]O + [c]1nnns1	89.2

ONc1nnsc1Cl

bond	radicals formed	enthalpy of homolysis (kcal/mol)
N-O	[OH] + [NH]c1nnsc1Cl	48.5
O-H	[O]Nc1nnsc1Cl + [H]	75.6
N-H	O[N]c1nnsc1Cl + [H]	77.7
C-N	[NH]O + Clc1[c]nns1	88.7
C-Cl	ONc1[c]snn1 + [Cl]	91.7